Bond lengths and angles (computed, gas phase, atoms numbered as in the SMILES, hydrogens last):

N#CC(=O)CCl:

bond	length (Å)
N1#C2	1.157
C2-C3	1.475
C3=O4	1.202
C3-C5	1.508
C5-Cl6	1.773

angle	value (degrees)
N1-C2-C3	177.7
C2-C3-O4	120.7
C2-C3-C5	115.8
O4-C3-C5	123.5
C3-C5-Cl6	109.8

C=CC/C(CCl)=N/O:

bond	length (Å)
C1=C2	1.332
C2-C3	1.501
C3-C4	1.503
C4-C5	1.495
C5-Cl6	1.793
C4=N7	1.279
N7-O8	1.402

angle	value (degrees)
C1-C2-C3	124.0
C2-C3-C4	111.4
C3-C4-C5	118.6
C3-C4-N7	116.8
C5-C4-N7	124.6
C4-C5-Cl6	109.5
C4-N7-O8	112.5

C=CC/C(CCl)=N\O:

bond	length (Å)
C1=C2	1.332
C2-C3	1.503
C3-C4	1.502
C4-C5	1.490
C5-Cl6	1.792
C4=N7	1.279
N7-O8	1.402

angle	value (degrees)
C1-C2-C3	123.7
C2-C3-C4	109.9
C3-C4-C5	119.5
C3-C4-N7	125.5
C5-C4-N7	114.9
C4-C5-Cl6	110.7
C4-N7-O8	111.4

C=C[C@@H](O)C(=O)OCO:

bond	length (Å)
C1=C2	1.329
C2-C3	1.508
C3-O4	1.399
C3-C5	1.517
C5=O6	1.211
C5-O7	1.329
O7-C8	1.447
C8-O9	1.376

angle	value (degrees)
C1-C2-C3	123.1
C2-C3-O4	112.9
C2-C3-C5	109.5
O4-C3-C5	109.5
C3-C5-O6	122.7
C3-C5-O7	113.0
O6-C5-O7	124.4
C5-O7-C8	114.0
O7-C8-O9	112.2

FC/C=C\c1cccc(CF)c1:

bond	length (Å)
F1-C2	1.400
C2-C3	1.492
C3=C4	1.340
C4-C5	1.471
C5:C6	1.399
C6:C7	1.388
C7:C8	1.390
C8:C9	1.393
C9-C10	1.495
C10-F11	1.394
C9:C12	1.392
C12:C5	1.398

angle	value (degrees)
F1-C2-C3	110.6
C2-C3-C4	125.1
C3-C4-C5	127.2
C4-C5-C6	119.0
C4-C5-C12	122.4
C6-C5-C12	118.5
C5-C6-C7	120.8
C6-C7-C8	119.9
C7-C8-C9	120.1
C8-C9-C10	120.4
C8-C9-C12	119.7
C10-C9-C12	119.9
C9-C10-F11	109.9
C9-C12-C5	120.9

OCCCSCCl:

bond	length (Å)
O1-C2	1.418
C2-C3	1.521
C3-C4	1.523
C4-S5	1.813
S5-C6	1.786
C6-Cl7	1.788

angle	value (degrees)
O1-C2-C3	113.4
C2-C3-C4	115.2
C3-C4-S5	116.6
C4-S5-C6	100.4
S5-C6-Cl7	113.8